Enthalpies of isomers of C16H22N6S (calculated, isolated molecules, 298.15 K, ±0.014 eV)

isomer: relative enthalpy (eV)
- C[C@H](c1scnc1/N=C/c1nccnn1)[C@@H]1CCCCCNC1: 0.000
- C[C@H](c1scnc1/N=C/c1nccnn1)[C@H]1CCCCCNC1: 0.133
- C[C@H](c1scnc1/N=C\c1nccnn1)[C@H]1CCCCCNC1: 0.278
- C[C@H](c1scnc1/N=C\c1nccnn1)[C@@H]1CCCCCNC1: 0.327